# Conformers, computed (isolated molecules, atoms numbered as in the SMILES, hydrogens last, from a machine-learned potential, ±0.004 eV)

## CC(C)(C)CCCCCCl

conformer: shape | energy above the lowest (eV)
1: C1-C2-C5-C6 -61°; C2-C5-C6-C7 -179°; C5-C6-C7-C8 180°; C6-C7-C8-C9 -177°; C7-C8-C9-Cl10 -65° | 0.000
2: C1-C2-C5-C6 -60°; C2-C5-C6-C7 180°; C5-C6-C7-C8 -180°; C6-C7-C8-C9 -180°; C7-C8-C9-Cl10 180° | 0.004
3: C1-C2-C5-C6 180°; C2-C5-C6-C7 179°; C5-C6-C7-C8 -174°; C6-C7-C8-C9 -59°; C7-C8-C9-Cl10 -61° | 0.006
4: C1-C2-C5-C6 60°; C2-C5-C6-C7 175°; C5-C6-C7-C8 59°; C6-C7-C8-C9 54°; C7-C8-C9-Cl10 61° | 0.019
5: C1-C2-C5-C6 60°; C2-C5-C6-C7 175°; C5-C6-C7-C8 65°; C6-C7-C8-C9 178°; C7-C8-C9-Cl10 -66° | 0.027

## CC(C)(C)CCCCCS(C)(=O)=O

1: C1-C2-C5-C6 179°; C2-C5-C6-C7 178°; C5-C6-C7-C8 175°; C6-C7-C8-C9 63°; C7-C8-C9-S10 176° | 0.000
2: C1-C2-C5-C6 61°; C2-C5-C6-C7 180°; C5-C6-C7-C8 -175°; C6-C7-C8-C9 -63°; C7-C8-C9-S10 -171° | 0.003
3: C1-C2-C5-C6 -180°; C2-C5-C6-C7 180°; C5-C6-C7-C8 177°; C6-C7-C8-C9 64°; C7-C8-C9-S10 -179° | 0.007
4: C1-C2-C5-C6 -60°; C2-C5-C6-C7 177°; C5-C6-C7-C8 57°; C6-C7-C8-C9 57°; C7-C8-C9-S10 -175° | 0.008
5: C1-C2-C5-C6 59°; C2-C5-C6-C7 175°; C5-C6-C7-C8 65°; C6-C7-C8-C9 176°; C7-C8-C9-S10 -176° | 0.011

## CC(C)CCCCCS(C)(=O)=O

1: C1-C2-C4-C5 174°; C2-C4-C5-C6 -175°; C4-C5-C6-C7 -180°; C5-C6-C7-C8 180°; C6-C7-C8-S9 180° | 0.000
2: C1-C2-C4-C5 174°; C2-C4-C5-C6 -175°; C4-C5-C6-C7 179°; C5-C6-C7-C8 -179°; C6-C7-C8-S9 -175° | 0.006
3: C1-C2-C4-C5 58°; C2-C4-C5-C6 60°; C4-C5-C6-C7 175°; C5-C6-C7-C8 -180°; C6-C7-C8-S9 179° | 0.014
4: C1-C2-C4-C5 -63°; C2-C4-C5-C6 -175°; C4-C5-C6-C7 176°; C5-C6-C7-C8 64°; C6-C7-C8-S9 176° | 0.021
5: C1-C2-C4-C5 -63°; C2-C4-C5-C6 -170°; C4-C5-C6-C7 -63°; C5-C6-C7-C8 -177°; C6-C7-C8-S9 175° | 0.024

## CCCCCCCC(N)=O

1: C1-C2-C3-C4 59°; C2-C3-C4-C5 53°; C3-C4-C5-C6 60°; C4-C5-C6-C7 -179°; C5-C6-C7-C8 68° | 0.000
2: C1-C2-C3-C4 175°; C2-C3-C4-C5 65°; C3-C4-C5-C6 177°; C4-C5-C6-C7 178°; C5-C6-C7-C8 -68° | 0.001
3: C1-C2-C3-C4 64°; C2-C3-C4-C5 178°; C3-C4-C5-C6 179°; C4-C5-C6-C7 -178°; C5-C6-C7-C8 68° | 0.002
4: C1-C2-C3-C4 -179°; C2-C3-C4-C5 180°; C3-C4-C5-C6 -66°; C4-C5-C6-C7 -65°; C5-C6-C7-C8 83° | 0.006
5: C1-C2-C3-C4 177°; C2-C3-C4-C5 60°; C3-C4-C5-C6 58°; C4-C5-C6-C7 173°; C5-C6-C7-C8 -68° | 0.017

## CCCCCCCOC(C)=O

1: C1-C2-C3-C4 -180°; C2-C3-C4-C5 -179°; C3-C4-C5-C6 -176°; C4-C5-C6-C7 -62°; C5-C6-C7-O8 -55° | 0.000
2: C1-C2-C3-C4 64°; C2-C3-C4-C5 175°; C3-C4-C5-C6 179°; C4-C5-C6-C7 178°; C5-C6-C7-O8 -178° | 0.010
3: C1-C2-C3-C4 -179°; C2-C3-C4-C5 -174°; C3-C4-C5-C6 -59°; C4-C5-C6-C7 -63°; C5-C6-C7-O8 -67° | 0.018
4: C1-C2-C3-C4 63°; C2-C3-C4-C5 175°; C3-C4-C5-C6 176°; C4-C5-C6-C7 60°; C5-C6-C7-O8 54° | 0.025
5: C1-C2-C3-C4 -180°; C2-C3-C4-C5 175°; C3-C4-C5-C6 58°; C4-C5-C6-C7 58°; C5-C6-C7-O8 177° | 0.025

## CCCCCCCS

1: C1-C2-C3-C4 -180°; C2-C3-C4-C5 179°; C3-C4-C5-C6 -180°; C4-C5-C6-C7 179°; C5-C6-C7-S8 64° | 0.000
2: C1-C2-C3-C4 -179°; C2-C3-C4-C5 -180°; C3-C4-C5-C6 -175°; C4-C5-C6-C7 -64°; C5-C6-C7-S8 -178° | 0.012
3: C1-C2-C3-C4 -180°; C2-C3-C4-C5 176°; C3-C4-C5-C6 65°; C4-C5-C6-C7 176°; C5-C6-C7-S8 -179° | 0.014
4: C1-C2-C3-C4 -64°; C2-C3-C4-C5 -176°; C3-C4-C5-C6 -180°; C4-C5-C6-C7 180°; C5-C6-C7-S8 179° | 0.015
5: C1-C2-C3-C4 -180°; C2-C3-C4-C5 -175°; C3-C4-C5-C6 -58°; C4-C5-C6-C7 -59°; C5-C6-C7-S8 -174° | 0.030